**Reaction enthalpies from bond strengths (calculated, gas phase, 298.15 K, bond dissociation enthalpies in kcal/mol, machine-learned potential, ±0.6 kcal/mol)**

C#CC1CCCCC1c1ccccc1 + chloromethane (CCl) -> methane (C) + C#CC1CCCCC1c1ccc(Cl)cc1; broken H-C in C#CC1CCCCC1c1ccccc1 112.8, C-Cl in chloromethane (CCl) 83.6; formed H-C in methane (C) 104.7, C-Cl in C#CC1CCCCC1c1ccc(Cl)cc1 97.3; ΔH 196.4 - 202.0 = -5.6 kcal/mol